Geometry and vibrations of O=C(C[SiH3])[C@H](O)CF, C4H9FO2Si (computed, gas phase, Å, at the energy minimum):

Frequencies (harmonic, cm-1): 34, 58, 113, 126, 154, 200, 308, 329, 383, 465, 517, 533, 556, 633, 712, 765, 799, 890, 939, 964, 969, 1031, 1055, 1087, 1112, 1149, 1172, 1240, 1250, 1309, 1334, 1415, 1450, 1464, 1521, 1747, 2258, 2271, 2280, 3026, 3068, 3074, 3139, 3142, 3683
Zero-point energy: 79.7 kcal/mol
Entropy at 298.15 K (vibrations below 60 cm^-1 counted as 60): 411.3 J/(mol K)
Rotational constants (GHz): 2.138, 1.114, 0.868

17
O=C(C[SiH3])[C@H](O)CF
H 1.4403 -2.7059 0.5415
C 0.2631 1.2787 -0.2979
O -0.7466 -1.9034 1.4506
H -2.2214 2.3647 -0.7977
F 2.1170 -1.1572 -0.5544
H -1.6157 0.4619 -2.1423
O -0.7488 0.6665 1.7674
C -0.2088 0.3164 0.7357
H 1.0967 0.8656 -0.8645
C -0.0493 -1.1788 0.4778
C 1.4093 -1.6194 0.5461
H -1.0663 -1.2409 2.0813
H -0.5721 2.5952 -2.5468
Si -1.1194 1.7004 -1.5126
H -0.4326 -1.4076 -0.5222
H 1.8892 -1.2411 1.4479
H 0.5654 2.2049 0.1901